Reaction enthalpies from bond strengths, computed (isolated molecules, 298.15 K, bond dissociation enthalpies in kJ/mol, machine-learned potential, ±2 kJ/mol)

C#Cc1ccc(C(=O)O)cc1 + N (ammonia) -> NC(=O)O + C#Cc1ccccc1 (ethynylbenzene)
Broken: C-C in C#Cc1ccc(C(=O)O)cc1 447.3, N-H in N (ammonia) 448.6
Formed: C-N in NC(=O)O 435.2, C-H in C#Cc1ccccc1 (ethynylbenzene) 472.6
ΔH = 895.9 - 907.8 = -11.9 kJ/mol

C=Cc1ccncc1N + S (hydrogen sulfide) -> Nc1cnccc1S + C=C (ethylene)
Broken: C-C in C=Cc1ccncc1N 484.2, S-H in S (hydrogen sulfide) 380.5
Formed: C-S in Nc1cnccc1S 374.1, C-H in C=C (ethylene) 462.1
ΔH = 864.7 - 836.2 = 28.5 kJ/mol